A distorted molecule: calculated positions (Å), displacements from the relaxed shape (Å), forces (meV/Å, ±9) and work on the way back, half of force times distance (meV); atoms in the order of the SMILES, hydrogens last

CC(=O)[C@H]1C(=O)NC(=O)[C@H]1[C@H]1CO1

{"atoms": ["C", "C", "O", "C", "C", "O", "N", "C", "O", "C", "C", "C", "O", "H", "H", "H", "H", "H", "H", "H", "H", "H"],
 "positions": [[-1.186, -1.652, 1.647], [0.252, -1.209, 1.567], [1.127, -0.873, 2.27], [0.793, -0.7, -0.161], [0.076, -1.586, -1.222], [-0.436, -2.753, -1.169], [-0.17, -0.604, -2.154], [0.494, 0.745, -1.675], [0.647, 1.547, -2.675], [1.118, 0.593, -0.304], [0.294, 1.46, 0.447], [-0.543, 2.737, -0.166], [-1.114, 1.396, 0.538], [-1.168, -2.554, 1.282], [-1.34, -1.645, 2.592], [-1.865, -0.762, 1.144], [1.808, -1.355, -0.08], [-0.574, -0.819, -2.873], [2.066, 0.918, -0.499], [0.803, 1.61, 1.565], [-0.822, 3.362, 0.616], [-0.412, 3.025, -1.078]],
 "displacements": [[-0.097, -0.061, 0.028], [-0.081, -0.045, 0.136], [0.041, 0.069, -0.083], [-0.076, 0.249, -0.172], [0.016, -0.002, -0.115], [-0.071, -0.043, -0.015], [-0.104, 0.041, -0.043], [0.016, 0.155, 0.147], [0.133, 0.024, -0.094], [0.106, 0.051, 0.09], [0.039, -0.024, -0.064], [-0.062, 0.083, -0.208], [0.056, -0.043, 0.15], [0.069, 0.02, 0.109], [-0.021, -0.034, -0.087], [-0.116, 0.131, 0.042], [-0.04, 0.074, -0.075], [-0.055, 0.025, 0.115], [0.008, 0.069, -0.09], [0.194, 0.122, 0.029], [-0.181, -0.106, -0.12], [0.074, 0.128, -0.068]],
 "forces": [[1207.0, 6946.0, -3552.0], [292.0, 2436.0, -5195.0], [199.0, -465.0, 2502.0], [1982.0, -14002.0, 5229.0], [-2753.0, 731.0, 712.0], [2556.0, 3759.0, -71.0], [6894.0, 3456.0, 11991.0], [-582.0, -173.0, -10295.0], [-510.0, -2248.0, 5363.0], [-3128.0, 3621.0, -5130.0], [-1212.0, 6586.0, 6003.0], [1432.0, -5627.0, 8640.0], [838.0, 157.0, -3045.0], [-864.0, -4717.0, -2569.0], [-1720.0, -236.0, 6411.0], [1809.0, -2696.0, 851.0], [-1937.0, 1287.0, 105.0], [-5581.0, -1809.0, -10409.0], [2678.0, 746.0, 395.0], [-1435.0, -33.0, -2775.0], [84.0, 1618.0, 608.0], [-251.0, 665.0, -5769.0]],
 "work": [[320.0], [420.0], [116.0], [2268.0], [64.0], [171.0], [545.0], [775.0], [313.0], [304.0], [295.0], [1176.0], [208.0], [217.0], [257.0], [264.0], [-82.0], [468.0], [-19.0], [181.0], [130.0], [-229.0]]}

Sum of the work: 8162 meV. Energy above the relaxed shape: 8432 meV